Bond dissociation enthalpies, computed (isolated molecules, 298.15 K, some bonds left out, from a machine-learned potential, ±0.4 kcal/mol):

CSCC(O)(O)C(N)=O

| bond | radicals formed | bond dissociation enthalpy (kcal/mol) |
| --- | --- | --- |
| C-S | [CH3] + NC(=O)C(O)(O)C[S] | 74.9 |
| C-S | C[S] + [CH2]C(O)(O)C(N)=O | 76.4 |
| C-C | [CH2]SC + NC(=O)[C](O)O | 72.7 |
| C-O | CSC[C](O)C(N)=O + [OH] | 88.2 |
| C-C | CSC[C](O)O + N[C]=O | 85.2 |
| C-N | CSCC(O)(O)[C]=O + [NH2] | 102.6 |
| C-H | [CH2]SCC(O)(O)C(N)=O + [H] | 95.6 |
| C-H | CS[CH]C(O)(O)C(N)=O + [H] | 96.6 |
| O-H | CSCC([O])(O)C(N)=O + [H] | 105.6 |
| N-H | CSCC(O)(O)C([NH])=O + [H] | 115.3 |

CSCC(O)(O)SC

| bond | radicals formed | bond dissociation enthalpy (kcal/mol) |
| --- | --- | --- |
| C-S | [CH3] + CSC(O)(O)C[S] | 74.6 |
| C-S | C[S] + [CH2]C(O)(O)SC | 75.5 |
| C-C | [CH2]SC + CS[C](O)O | 81.1 |
| C-O | CSC[C](O)SC + [OH] | 97.6 |
| C-S | CSC[C](O)O + C[S] | 70.2 |
| C-S | CSCC(O)(O)[S] + [CH3] | 75.8 |
| C-H | [CH2]SCC(O)(O)SC + [H] | 95.3 |
| C-H | CS[CH]C(O)(O)SC + [H] | 94.9 |
| C-H | [CH2]SC(O)(O)CSC + [H] | 94.3 |

CSCC(O)O

| bond | radicals formed | bond dissociation enthalpy (kcal/mol) |
| --- | --- | --- |
| C-S | [CH3] + OC(O)C[S] | 74.2 |
| C-S | C[S] + [CH2]C(O)O | 76.0 |
| C-C | [CH2]SC + O[CH]O | 85.4 |
| C-O | CSC[CH]O + [OH] | 98.7 |
| C-H | [CH2]SCC(O)O + [H] | 95.1 |
| C-H | CS[CH]C(O)O + [H] | 95.9 |
| C-H | CSC[C](O)O + [H] | 95.3 |
| O-H | CSCC([O])O + [H] | 106.6 |

N#CCC(O)(O)CCO

| bond | radicals formed | bond dissociation enthalpy (kcal/mol) |
| --- | --- | --- |
| C-C | [C]#N + [CH2]C(O)(O)CCO | 122.3 |
| C-C | [CH2]C#N + OCC[C](O)O | 81.2 |
| C-O | N#CC[C](O)CCO + [OH] | 99.3 |
| C-C | N#CC[C](O)O + [CH2]CO | 92.0 |
| C-C | [CH2]C(O)(O)CC#N + [CH2]O | 91.1 |
| C-O | [CH2]CC(O)(O)CC#N + [OH] | 96.4 |
| C-H | N#C[CH]C(O)(O)CCO + [H] | 95.2 |
| O-H | N#CCC([O])(O)CCO + [H] | 109.4 |
| C-H | N#CCC(O)(O)[CH]CO + [H] | 102.7 |
| C-H | N#CCC(O)(O)C[CH]O + [H] | 96.1 |
| O-H | N#CCC(O)(O)CC[O] + [H] | 106.0 |

N#CCC(O)O

| bond | radicals formed | bond dissociation enthalpy (kcal/mol) |
| --- | --- | --- |
| C-C | [C]#N + [CH2]C(O)O | 121.4 |
| C-C | [CH2]C#N + O[CH]O | 84.2 |
| C-O | N#CC[CH]O + [OH] | 100.4 |
| C-H | N#C[CH]C(O)O + [H] | 96.2 |
| C-H | N#CC[C](O)O + [H] | 95.9 |
| O-H | N#CCC([O])O + [H] | 108.3 |

N#CCCC(O)O

| bond | radicals formed | bond dissociation enthalpy (kcal/mol) |
| --- | --- | --- |
| C-C | [C]#N + [CH2]CC(O)O | 120.9 |
| C-C | [CH2]C#N + [CH2]C(O)O | 84.8 |
| C-C | [CH2]CC#N + O[CH]O | 92.7 |
| C-O | N#CCC[CH]O + [OH] | 99.7 |
| C-H | N#C[CH]CC(O)O + [H] | 93.6 |
| C-H | N#CC[CH]C(O)O + [H] | 101.7 |
| C-H | N#CCC[C](O)O + [H] | 96.5 |
| O-H | N#CCCC([O])O + [H] | 106.2 |